Conformers of COC(=O)[C@H]1CC[C@@H]2CCOC[C@]2(N)C1 (computed, isolated molecules, atoms numbered as in the SMILES, hydrogens last, machine-learned potential, ±0.1 kcal/mol)

conformer	shape	energy above the lowest (kcal/mol)
1	C1-O2-C3-O4 -1°; O2-C3-C5-C6 158°; C12-C13-N14-H31 168°; C3 on C5 equatorial; C9 on C8 equatorial; C12 on C13 axial; N14 on C13 equatorial; C7 on C8 axial; N14 on C13 axial; C15 on C13 equatorial	0.00
2	C1-O2-C3-O4 1°; O2-C3-C5-C6 77°; C12-C13-N14-H31 38°; C3 on C5 equatorial; C9 on C8 equatorial; C12 on C13 axial; N14 on C13 equatorial; C7 on C8 axial; N14 on C13 axial; C15 on C13 equatorial	0.04
3	C1-O2-C3-O4 1°; O2-C3-C5-C6 -47°; C12-C13-N14-H31 -75°; C3 on C5 equatorial; C9 on C8 equatorial; C12 on C13 axial; N14 on C13 equatorial; C7 on C8 axial; N14 on C13 axial; C15 on C13 equatorial	0.68
4	C1-O2-C3-O4 -1°; O2-C3-C5-C6 165°; C12-C13-N14-H31 -52°; C3 on C5 equatorial; C9 on C8 equatorial; C12 on C13 axial; N14 on C13 equatorial; C7 on C8 axial; N14 on C13 axial; C15 on C13 equatorial	2.29